Acidities of Nc1scc(SC23CCCC(O)C2CCNC3)c1NO (computed, gas phase, 298.15 K, from a machine-learned potential, ±0.03 eV)

ion formed: atom; deprotonation enthalpy (eV)
[NH-]c1scc(SC23CCCC(O)C2CCNC3)c1NO: N; 15.053
Nc1scc(SC23CCCC(O)C2CCNC3)c1N[O-]: O; 15.462
Nc1scc(SC23CCCC(O)C2CCNC3)c1[N-]O: N; 15.520
Nc1scc(SC23CCCC([O-])C2CCNC3)c1NO: O; 15.765